**Bond dissociation enthalpies, calculated (isolated molecules, 298.15 K, machine-learned potential, ±0.03 eV)**

NC(=O)c1c[nH]c2cc(N)ccc12:

| bond | radicals formed | bond dissociation enthalpy (eV) |
| --- | --- | --- |
| C-N | amino radical, [NH2] + Nc1ccc2c([C]=O)c[nH]c2c1 | 4.167 |
| C-C | N[C]=O + Nc1ccc2[c]c[nH]c2c1 | 4.755 |
| C-N | NC(=O)c1c[nH]c2c[c]ccc12 + amino radical, [NH2] | 4.495 |
| N-H | [NH]C(=O)c1c[nH]c2cc(N)ccc12 + hydrogen atom, [H] | 4.696 |
| C-H | NC(=O)c1[c][nH]c2cc(N)ccc12 + hydrogen atom, [H] | 5.138 |
| N-H | NC(=O)C1=C[N]c2cc(N)ccc21 + hydrogen atom, [H] | 3.796 |
| C-H | NC(=O)c1c[nH]c2[c]c(N)ccc12 + hydrogen atom, [H] | 4.960 |
| N-H | [NH]c1ccc2c(C(N)=O)c[nH]c2c1 + hydrogen atom, [H] | 3.834 |
| C-H | NC(=O)c1c[nH]c2cc(N)[c]cc12 + hydrogen atom, [H] | 4.925 |
| C-H | NC(=O)c1c[nH]c2cc(N)c[c]c12 + hydrogen atom, [H] | 4.822 |

NC(=O)c1c[nH]c2cc([N+](=O)[O-])ccc12:

| bond | radicals formed | bond dissociation enthalpy (eV) |
| --- | --- | --- |
| C-N | amino radical, [NH2] + O=[C]c1c[nH]c2cc([N+](=O)[O-])ccc12 | 4.203 |
| C-C | N[C]=O + O=[N+]([O-])c1ccc2[c]c[nH]c2c1 | 4.724 |
| N-H | [NH]C(=O)c1c[nH]c2cc([N+](=O)[O-])ccc12 + hydrogen atom, [H] | 4.724 |
| C-H | NC(=O)c1[c][nH]c2cc([N+](=O)[O-])ccc12 + hydrogen atom, [H] | 5.141 |
| N-H | NC(=O)C1=C[N]c2cc([N+](=O)[O-])ccc21 + hydrogen atom, [H] | 4.129 |
| C-H | NC(=O)c1c[nH]c2[c]c([N+](=O)[O-])ccc12 + hydrogen atom, [H] | 5.050 |
| C-H | NC(=O)c1c[nH]c2cc([N+](=O)[O-])[c]cc12 + hydrogen atom, [H] | 5.012 |
| C-H | NC(=O)c1c[nH]c2cc([N+](=O)[O-])c[c]c12 + hydrogen atom, [H] | 4.856 |
| C-N | NC(=O)c1c[nH]c2c[c]ccc12 + O=[N+][O-] | 3.240 |

NC(=O)c1ccc2c(C(=O)O)c[nH]c2c1:

| bond | radicals formed | bond dissociation enthalpy (eV) |
| --- | --- | --- |
| C-N | amino radical, [NH2] + O=[C]c1ccc2c(C(=O)O)c[nH]c2c1 | 4.253 |
| C-C | N[C]=O + O=C(O)c1c[nH]c2c[c]ccc12 | 4.418 |
| C-C | NC(=O)c1ccc2[c]c[nH]c2c1 + O=[C]O | 5.061 |
| C-O | NC(=O)c1ccc2c([C]=O)c[nH]c2c1 + hydroxyl radical, [OH] | 4.731 |
| N-H | [NH]C(=O)c1ccc2c(C(=O)O)c[nH]c2c1 + hydrogen atom, [H] | 4.793 |
| C-H | NC(=O)c1[c]cc2c(C(=O)O)c[nH]c2c1 + hydrogen atom, [H] | 4.814 |
| C-H | NC(=O)c1c[c]c2c(C(=O)O)c[nH]c2c1 + hydrogen atom, [H] | 4.987 |
| O-H | NC(=O)c1ccc2c(C([O])=O)c[nH]c2c1 + hydrogen atom, [H] | 4.772 |
| C-H | NC(=O)c1ccc2c(C(=O)O)[c][nH]c2c1 + hydrogen atom, [H] | 5.222 |
| N-H | NC(=O)c1ccc2c(c1)[N]C=C2C(=O)O + hydrogen atom, [H] | 4.184 |
| C-H | NC(=O)c1[c]c2[nH]cc(C(=O)O)c2cc1 + hydrogen atom, [H] | 4.914 |

NC(=O)c1ccc2c(C(F)(F)F)c[nH]c2c1:

| bond | radicals formed | bond dissociation enthalpy (eV) |
| --- | --- | --- |
| C-N | amino radical, [NH2] + O=[C]c1ccc2c(C(F)(F)F)c[nH]c2c1 | 4.255 |
| C-C | N[C]=O + FC(F)(F)c1c[nH]c2c[c]ccc12 | 4.411 |
| C-C | NC(=O)c1ccc2[c]c[nH]c2c1 + F[C](F)F | 5.153 |
| C-F | NC(=O)c1ccc2c([C](F)F)c[nH]c2c1 + fluorine atom, [F] | 5.250 |
| N-H | [NH]C(=O)c1ccc2c(C(F)(F)F)c[nH]c2c1 + hydrogen atom, [H] | 4.794 |
| C-H | NC(=O)c1[c]cc2c(C(F)(F)F)c[nH]c2c1 + hydrogen atom, [H] | 4.827 |
| C-H | NC(=O)c1c[c]c2c(C(F)(F)F)c[nH]c2c1 + hydrogen atom, [H] | 4.957 |
| C-H | NC(=O)c1ccc2c(C(F)(F)F)[c][nH]c2c1 + hydrogen atom, [H] | 5.237 |
| N-H | NC(=O)c1ccc2c(c1)[N]C=C2C(F)(F)F + hydrogen atom, [H] | 4.205 |
| C-H | NC(=O)c1[c]c2[nH]cc(C(F)(F)F)c2cc1 + hydrogen atom, [H] | 4.912 |